## Conformers, calculated (gas phase, atoms numbered as in the SMILES, hydrogens last, from a machine-learned potential, ±0.4 kJ/mol)

### C=C(CO/C=C/C(C)=O)C(C)C

conformer,shape,energy above the lowest (kJ/mol)
1,C1-C2-C3-O4 133°; C2-C3-O4-C5 177°; C3-O4-C5-C6 1°; C5-C6-C7-C8 -180°; C1-C2-C10-C11 121°,0.00
2,C1-C2-C3-O4 -143°; C2-C3-O4-C5 73°; C3-O4-C5-C6 0°; C5-C6-C7-C8 0°; C1-C2-C10-C11 5°,0.34
3,C1-C2-C3-O4 -125°; C2-C3-O4-C5 -178°; C3-O4-C5-C6 -1°; C5-C6-C7-C8 -1°; C1-C2-C10-C11 -137°,2.96
4,C1-C2-C3-O4 -10°; C2-C3-O4-C5 -81°; C3-O4-C5-C6 4°; C5-C6-C7-C8 0°; C1-C2-C10-C11 -22°,2.99
5,C1-C2-C3-O4 2°; C2-C3-O4-C5 -178°; C3-O4-C5-C6 -1°; C5-C6-C7-C8 -1°; C1-C2-C10-C11 21°,3.01

### C=C(CO/C=C\C(C)=O)C(C)C

conformer,shape,energy above the lowest (kJ/mol)
1,C1-C2-C3-O4 -135°; C2-C3-O4-C5 68°; C3-O4-C5-C6 -167°; C5-C6-C7-C8 0°; C1-C2-C10-C11 -123°,0.00
2,C1-C2-C3-O4 134°; C2-C3-O4-C5 -68°; C3-O4-C5-C6 172°; C5-C6-C7-C8 -1°; C1-C2-C10-C11 123°,0.03
3,C1-C2-C3-O4 -125°; C2-C3-O4-C5 75°; C3-O4-C5-C6 -173°; C5-C6-C7-C8 1°; C1-C2-C10-C11 -46°,3.95
4,C1-C2-C3-O4 -9°; C2-C3-O4-C5 -77°; C3-O4-C5-C6 175°; C5-C6-C7-C8 1°; C1-C2-C10-C11 108°,4.69

### C=C(CO/C=C/C(C)=O)C(N)=O

conformer,shape,energy above the lowest (kJ/mol)
1,C1-C2-C3-O4 -118°; C2-C3-O4-C5 179°; C3-O4-C5-C6 1°; C5-C6-C7-C8 180°; C1-C2-C10-N11 168°,0.00
2,C1-C2-C3-O4 5°; C2-C3-O4-C5 -179°; C3-O4-C5-C6 1°; C5-C6-C7-C8 -178°; C1-C2-C10-N11 -19°,0.11
3,C1-C2-C3-O4 -118°; C2-C3-O4-C5 179°; C3-O4-C5-C6 1°; C5-C6-C7-C8 1°; C1-C2-C10-N11 169°,0.80
4,C1-C2-C3-O4 3°; C2-C3-O4-C5 179°; C3-O4-C5-C6 1°; C5-C6-C7-C8 0°; C1-C2-C10-N11 -21°,1.74
5,C1-C2-C3-O4 126°; C2-C3-O4-C5 -77°; C3-O4-C5-C6 -1°; C5-C6-C7-C8 -2°; C1-C2-C10-N11 -176°,2.36

### C=C(CO/C=C\C(C)=O)C(N)=O

conformer,shape,energy above the lowest (kJ/mol)
1,C1-C2-C3-O4 -123°; C2-C3-O4-C5 73°; C3-O4-C5-C6 -158°; C5-C6-C7-C8 -172°; C1-C2-C10-N11 162°; hydrogen bond N11-H···O9 2.17 Å,0.00
2,C1-C2-C3-O4 -124°; C2-C3-O4-C5 176°; C3-O4-C5-C6 157°; C5-C6-C7-C8 173°; C1-C2-C10-N11 163°; hydrogen bond N11-H···O9 2.14 Å,2.92
3,C1-C2-C3-O4 -112°; C2-C3-O4-C5 -94°; C3-O4-C5-C6 175°; C5-C6-C7-C8 3°; C1-C2-C10-N11 33°,9.76
4,C1-C2-C3-O4 3°; C2-C3-O4-C5 -180°; C3-O4-C5-C6 -178°; C5-C6-C7-C8 -2°; C1-C2-C10-N11 -20°,10.59

### C=C(CO/C=C\C(C)=O)C1CC1

conformer,shape,energy above the lowest (kJ/mol)
1,C1-C2-C3-O4 123°; C2-C3-O4-C5 -71°; C3-O4-C5-C6 167°; C5-C6-C7-C8 1°; C1-C2-C10-C11 -88°,0.00
2,C1-C2-C3-O4 -124°; C2-C3-O4-C5 -94°; C3-O4-C5-C6 170°; C5-C6-C7-C8 1°; C1-C2-C10-C11 -99°,4.07
3,C1-C2-C3-O4 -124°; C2-C3-O4-C5 -176°; C3-O4-C5-C6 176°; C5-C6-C7-C8 -1°; C1-C2-C10-C11 -93°,4.49

### C=C(CO/C=C/C(C)=O)N(C)C

conformer,shape,energy above the lowest (kJ/mol)
1,C1-C2-C3-O4 -101°; C2-C3-O4-C5 -179°; C3-O4-C5-C6 0°; C5-C6-C7-C8 0°; C1-C2-N10-C11 144°,0.00
2,C1-C2-C3-O4 101°; C2-C3-O4-C5 179°; C3-O4-C5-C6 -1°; C5-C6-C7-C8 179°; C1-C2-N10-C11 -144°,0.04
3,C1-C2-C3-O4 108°; C2-C3-O4-C5 -66°; C3-O4-C5-C6 177°; C5-C6-C7-C8 0°; C1-C2-N10-C11 -6°,3.13